Computed isomers of C12H13NO5 (isolated molecules, 298.15 K, ±0.3 kcal/mol)

isomer	enthalpy above the lowest of these (kcal/mol)
O=C(C[C@H]1CO1)C[C@@H](O)c1ccc([N+](=O)[O-])cc1	0.3
O=C(C[C@H]1CO1)C[C@H](O)c1ccc([N+](=O)[O-])cc1	0.0